Enthalpies of homolysis, computed (isolated molecules, 298.15 K, ±0.5 kcal/mol):

**O=C(NCS)NCC(F)(F)F**

| bond | radicals formed | enthalpy of homolysis (kcal/mol) |
| --- | --- | --- |
| C-N | O=[C]NCC(F)(F)F + [NH]CS | 96.0 |
| C-N | [NH]C(=O)NCC(F)(F)F + [CH2]S | 86.8 |
| C-S | [CH2]NC(=O)NCC(F)(F)F + sulfanyl radical, [SH] | 70.1 |
| C-N | O=[C]NCS + [NH]CC(F)(F)F | 96.6 |
| C-N | [NH]C(=O)NCS + [CH2]C(F)(F)F | 92.7 |
| C-C | [CH2]NC(=O)NCS + F[C](F)F | 93.1 |
| C-F | O=C(NCS)NC[C](F)F + fluorine atom, [F] | 128.2 |
| N-H | O=C([N]CS)NCC(F)(F)F + hydrogen atom, [H] | 102.3 |
| C-H | O=C(N[CH]S)NCC(F)(F)F + hydrogen atom, [H] | 93.1 |
| S-H | O=C(NC[S])NCC(F)(F)F + hydrogen atom, [H] | 88.5 |
| N-H | O=C([N]CC(F)(F)F)NCS + hydrogen atom, [H] | 103.6 |
| C-H | O=C(N[CH]C(F)(F)F)NCS + hydrogen atom, [H] | 94.8 |

**O=C(NCS)NCCl**

| bond | radicals formed | enthalpy of homolysis (kcal/mol) |
| --- | --- | --- |
| C-N | O=[C]NCCl + [NH]CS | 96.4 |
| C-N | [NH]C(=O)NCCl + [CH2]S | 87.1 |
| C-S | [CH2]NC(=O)NCCl + sulfanyl radical, [SH] | 70.1 |
| C-N | O=[C]NCS + [NH]CCl | 95.8 |
| C-N | [NH]C(=O)NCS + [CH2]Cl | 90.9 |
| C-Cl | [CH2]NC(=O)NCS + chlorine atom, [Cl] | 79.0 |
| N-H | O=C([N]CS)NCCl + hydrogen atom, [H] | 102.6 |
| C-H | O=C(N[CH]S)NCCl + hydrogen atom, [H] | 93.5 |
| S-H | O=C(NC[S])NCCl + hydrogen atom, [H] | 88.6 |
| N-H | O=C([N]CCl)NCS + hydrogen atom, [H] | 105.6 |
| C-H | O=C(N[CH]Cl)NCS + hydrogen atom, [H] | 96.5 |

**O=C(NCS)NCS**

| bond | radicals formed | enthalpy of homolysis (kcal/mol) |
| --- | --- | --- |
| C-N | O=[C]NCS + [NH]CS | 96.4 |
| C-N | [NH]C(=O)NCS + [CH2]S | 86.7 |
| C-S | [CH2]NC(=O)NCS + sulfanyl radical, [SH] | 70.0 |
| N-H | O=C([N]CS)NCS + hydrogen atom, [H] | 102.6 |
| C-H | O=C(N[CH]S)NCS + hydrogen atom, [H] | 92.9 |
| S-H | O=C(NC[S])NCS + hydrogen atom, [H] | 88.6 |

**O=C(NCS)NC[N+](=O)[O-]**

| bond | radicals formed | enthalpy of homolysis (kcal/mol) |
| --- | --- | --- |
| C-N | O=[C]NC[N+](=O)[O-] + [NH]CS | 98.2 |
| C-N | [NH]C(=O)NC[N+](=O)[O-] + [CH2]S | 88.1 |
| C-S | [CH2]NC(=O)NC[N+](=O)[O-] + sulfanyl radical, [SH] | 70.2 |
| C-N | O=[C]NCS + [NH]C[N+](=O)[O-] | 96.0 |
| C-N | [NH]C(=O)NCS + [CH2][N+](=O)[O-] | 93.4 |
| N-H | O=C([N]CS)NC[N+](=O)[O-] + hydrogen atom, [H] | 103.5 |
| C-H | O=C(N[CH]S)NC[N+](=O)[O-] + hydrogen atom, [H] | 93.2 |
| S-H | O=C(NC[S])NC[N+](=O)[O-] + hydrogen atom, [H] | 88.5 |
| N-H | O=C([N]C[N+](=O)[O-])NCS + hydrogen atom, [H] | 107.9 |
| C-H | O=C(N[CH][N+](=O)[O-])NCS + hydrogen atom, [H] | 88.1 |
| C-N | [CH2]NC(=O)NCS + O=[N+][O-] | 56.5 |

**O=C(NC[N+](=O)[O-])NCC(F)(F)F**

| bond | radicals formed | enthalpy of homolysis (kcal/mol) |
| --- | --- | --- |
| C-N | O=[C]NCC(F)(F)F + [NH]C[N+](=O)[O-] | 95.6 |
| C-N | [NH]C(=O)NCC(F)(F)F + [CH2][N+](=O)[O-] | 93.5 |
| C-N | O=[C]NC[N+](=O)[O-] + [NH]CC(F)(F)F | 98.4 |
| C-N | [NH]C(=O)NC[N+](=O)[O-] + [CH2]C(F)(F)F | 94.1 |
| C-C | [CH2]NC(=O)NC[N+](=O)[O-] + F[C](F)F | 93.4 |
| C-F | O=C(NC[C](F)F)NC[N+](=O)[O-] + fluorine atom, [F] | 127.7 |
| N-H | O=C([N]C[N+](=O)[O-])NCC(F)(F)F + hydrogen atom, [H] | 107.9 |
| C-H | O=C(N[CH][N+](=O)[O-])NCC(F)(F)F + hydrogen atom, [H] | 88.4 |
| N-H | O=C([N]CC(F)(F)F)NC[N+](=O)[O-] + hydrogen atom, [H] | 105.3 |
| C-H | O=C(N[CH]C(F)(F)F)NC[N+](=O)[O-] + hydrogen atom, [H] | 95.7 |
| C-N | [CH2]NC(=O)NCC(F)(F)F + O=[N+][O-] | 56.8 |

**O=C(NCc1ccccc1)NCC1CC1**

| bond | radicals formed | enthalpy of homolysis (kcal/mol) |
| --- | --- | --- |
| C-N | O=[C]NCC1CC1 + [NH]Cc1ccccc1 | 94.5 |
| C-N | [NH]C(=O)NCC1CC1 + benzyl radical, [CH2]c1ccccc1 | 78.3 |
| C-C | [CH2]NC(=O)NCC1CC1 + phenyl radical, [c]1ccccc1 | 96.5 |
| C-N | O=[C]NCc1ccccc1 + [NH]CC1CC1 | 94.4 |
| C-N | [NH]C(=O)NCc1ccccc1 + [CH2]C1CC1 | 88.4 |
| C-C | [CH2]NC(=O)NCc1ccccc1 + [CH]1CC1 | 93.4 |
| N-H | O=C([N]Cc1ccccc1)NCC1CC1 + hydrogen atom, [H] | 101.9 |
| C-H | O=C(N[CH]c1ccccc1)NCC1CC1 + hydrogen atom, [H] | 83.7 |
| C-H | O=C(NCc1[c]cccc1)NCC1CC1 + hydrogen atom, [H] | 112.3 |
| C-H | O=C(NCc1c[c]ccc1)NCC1CC1 + hydrogen atom, [H] | 112.4 |
| C-H | O=C(NCc1cc[c]cc1)NCC1CC1 + hydrogen atom, [H] | 112.7 |
| N-H | O=C([N]CC1CC1)NCc1ccccc1 + hydrogen atom, [H] | 102.2 |
| C-H | O=C(N[CH]C1CC1)NCc1ccccc1 + hydrogen atom, [H] | 92.9 |
| C-H | O=C(NC[C]1CC1)NCc1ccccc1 + hydrogen atom, [H] | 106.5 |
| C-H | O=C(NCc1ccccc1)NCC1[CH]C1 + hydrogen atom, [H] | 108.5 |

**O=C(NCc1ccccc1)NC[N+](=O)[O-]**

| bond | radicals formed | enthalpy of homolysis (kcal/mol) |
| --- | --- | --- |
| C-N | O=[C]NC[N+](=O)[O-] + [NH]Cc1ccccc1 | 98.9 |
| C-N | [NH]C(=O)NC[N+](=O)[O-] + benzyl radical, [CH2]c1ccccc1 | 81.5 |
| C-C | [CH2]NC(=O)NC[N+](=O)[O-] + phenyl radical, [c]1ccccc1 | 97.5 |
| C-N | O=[C]NCc1ccccc1 + [NH]C[N+](=O)[O-] | 95.3 |
| C-N | [NH]C(=O)NCc1ccccc1 + [CH2][N+](=O)[O-] | 93.3 |
| N-H | O=C([N]Cc1ccccc1)NC[N+](=O)[O-] + hydrogen atom, [H] | 104.0 |
| C-H | O=C(N[CH]c1ccccc1)NC[N+](=O)[O-] + hydrogen atom, [H] | 83.7 |
| C-H | O=C(NCc1[c]cccc1)NC[N+](=O)[O-] + hydrogen atom, [H] | 112.6 |
| C-H | O=C(NCc1c[c]ccc1)NC[N+](=O)[O-] + hydrogen atom, [H] | 112.8 |
| C-H | O=C(NCc1cc[c]cc1)NC[N+](=O)[O-] + hydrogen atom, [H] | 112.9 |
| N-H | O=C([N]C[N+](=O)[O-])NCc1ccccc1 + hydrogen atom, [H] | 107.0 |
| C-H | O=C(N[CH][N+](=O)[O-])NCc1ccccc1 + hydrogen atom, [H] | 87.6 |
| C-N | [CH2]NC(=O)NCc1ccccc1 + O=[N+][O-] | 57.8 |

**O=C(O)CNC(=O)NCBr**

| bond | radicals formed | enthalpy of homolysis (kcal/mol) |
| --- | --- | --- |
| C-O | O=[C]CNC(=O)NCBr + hydroxyl radical, [OH] | 110.7 |
| C-C | O=[C]O + [CH2]NC(=O)NCBr | 86.6 |
| C-N | [CH2]C(=O)O + [NH]C(=O)NCBr | 88.0 |
| C-N | [NH]CC(=O)O + O=[C]NCBr | 96.4 |
| C-N | O=[C]NCC(=O)O + [NH]CBr | 95.2 |
| C-N | [NH]C(=O)NCC(=O)O + [CH2]Br | 91.9 |
| C-Br | [CH2]NC(=O)NCC(=O)O + bromine atom, [Br] | 65.2 |
| O-H | [O]C(=O)CNC(=O)NCBr + hydrogen atom, [H] | 111.2 |
| C-H | O=C(O)[CH]NC(=O)NCBr + hydrogen atom, [H] | 83.4 |
| N-H | O=C(O)C[N]C(=O)NCBr + hydrogen atom, [H] | 105.4 |
| N-H | O=C(O)CNC(=O)[N]CBr + hydrogen atom, [H] | 106.1 |
| C-H | O=C(O)CNC(=O)N[CH]Br + hydrogen atom, [H] | 96.2 |